Reaction enthalpies from bond strengths, calculated (isolated molecules, 298.15 K, bond dissociation enthalpies in kcal/mol, ±0.6 kcal/mol):

c1cc(CCCC2CCCCS2)ccn1 + chlorine (ClCl) → Clc1cc(CCCC2CCCCS2)ccn1 + hydrogen chloride (Cl): ΔH -32.2 kcal/mol
  broken: C-H in c1cc(CCCC2CCCCS2)ccn1 107.0, Cl-Cl in chlorine (ClCl) 57.8
  formed: C-Cl in Clc1cc(CCCC2CCCCS2)ccn1 94.0, H-Cl in hydrogen chloride (Cl) 103.0